Interaction energies of NCC1CC1 and Clc1ccccc1, C···Cl (computed, gas phase, molecules kept rigid in the shapes that they have in contact, zero with the same shapes far apart, ±0.4 kJ/mol)

distance (Å)  energy (kJ/mol)
3.51          -8.1
3.71          -13.3
3.91          -14.5
4.11          -13.8
4.31          -12.2
4.61          -9.5
4.91          -7.2
5.41          -4.4
5.91          -2.6
6.91          -0.9
7.91          -0.4
9.91          -0.1